**Heats of reaction (calculated, isolated molecules, 298.15 K, ±0.6 kcal/mol)**

reaction                                                                      type                                ΔH (kcal/mol)  Gibbs energy of reaction (kcal/mol)  log10 K
CNC(=O)NCN(C)C + chlorine (ClCl) → CNC(=O)NCN(C)CCl + hydrogen chloride (Cl)  chlorination of a saturated carbon  -36.1          -36.0                                26.4